**Reaction energies (computed, isolated molecules, 298.15 K, ±2 kJ/mol)**

{"reaction": "O=C(O)CC(CO)CO + C (methane) = CCC(=O)O (propionic acid) + OCCCO", "heat_of_reaction_kj_per_mol": 22.4}
{"reaction": "O=C(O)CC(CO)CO + CN (methylamine) = CNC(=O)CC(CO)CO + O (water)", "heat_of_reaction_kj_per_mol": -37.4}
{"reaction": "CC(C)CSCC1CC1 + [H][H] (hydrogen) = CC(C)CSCC(C)C", "heat_of_reaction_kj_per_mol": -156.8}
{"reaction": "CC(C)CSCC1CC1 + C (methane) = CC (ethane) + CCCSCC1CC1", "heat_of_reaction_kj_per_mol": 19.4}
{"reaction": "COC=CO + Br (hydrogen bromide) = COCC(O)Br", "heat_of_reaction_kj_per_mol": -64.1}
{"reaction": "COC=CO + Cl (hydrogen chloride) = COCC(O)Cl", "heat_of_reaction_kj_per_mol": -58.0}
{"reaction": "C=C(C)C(C)CC + C=CC=C (1,3-butadiene) = CCC(C)C1(C)CC=CCC1", "heat_of_reaction_kj_per_mol": -147.1}
{"reaction": "C=C(C)C(C)CC + ClCl (chlorine) = C=C(C)C(C)CCCl + Cl (hydrogen chloride)", "heat_of_reaction_kj_per_mol": -122.6}
{"reaction": "O=C(O)C1CCN(F)C1 + ClCl (chlorine) = O=C(O)C1CCN(F)C1Cl + Cl (hydrogen chloride)", "heat_of_reaction_kj_per_mol": -117.2}
{"reaction": "O=C(O)C1CCN(F)C1 + C (methane) = CC1CCN(F)C1 + O=CO (formic acid)", "heat_of_reaction_kj_per_mol": 39.3}
{"reaction": "C#CCC(N)C(=O)OC + ClCl (chlorine) = C#CC(Cl)C(N)C(=O)OC + Cl (hydrogen chloride)", "heat_of_reaction_kj_per_mol": -106.7}
{"reaction": "C#CCC(N)C(=O)OC + O (water) = C#CCC(N)C(=O)O + CO (methanol)", "heat_of_reaction_kj_per_mol": 20.8}
{"reaction": "CCOC(=O)NCO + O (water) = CCO (ethanol) + O=C(O)NCO", "heat_of_reaction_kj_per_mol": 18.1}
{"reaction": "CCOC(=O)NCO = CCOC(=O)NC=O + [H][H] (hydrogen)", "heat_of_reaction_kj_per_mol": 39.0}
{"reaction": "OC1CCCC(Cl)O1 + O (water) = OC1CCCC(O)O1 + Cl (hydrogen chloride)", "heat_of_reaction_kj_per_mol": 3.8}
{"reaction": "OC1CCCC(Cl)O1 = O=C1CCCC(Cl)O1 + [H][H] (hydrogen)", "heat_of_reaction_kj_per_mol": 42.6}
{"reaction": "C=CC=CC=CC(=O)O = C=CC=CC=C + O=C=O (carbon dioxide)", "heat_of_reaction_kj_per_mol": -14.0}
{"reaction": "C=CC=CC=CC(=O)O + [H][H] (hydrogen) = C=CCCC=CC(=O)O", "heat_of_reaction_kj_per_mol": -80.1}
{"reaction": "N=C(O)Cc1cccs1 + C (methane) = CCc1cccs1 (2-ethylthiophene) + N=CO", "heat_of_reaction_kj_per_mol": 35.0}
{"reaction": "N=C(O)Cc1cccs1 + ClCl (chlorine) = N=C(O)C(Cl)c1cccs1 + Cl (hydrogen chloride)", "heat_of_reaction_kj_per_mol": -105.3}
{"reaction": "CC=C=CS(C)=O + C=CC=C (1,3-butadiene) = CC1CC=CCC1=CS(C)=O", "heat_of_reaction_kj_per_mol": -212.9}
{"reaction": "CC=C=CS(C)=O + Br (hydrogen bromide) = CC(Br)C=CS(C)=O", "heat_of_reaction_kj_per_mol": -119.7}
{"reaction": "Oc1cocc1C1CC1 + [H][H] (hydrogen) = CCCc1cocc1O", "heat_of_reaction_kj_per_mol": -150.0}
{"reaction": "Oc1cocc1C1CC1 + ClCl (chlorine) = Oc1cocc1C1CC1Cl + Cl (hydrogen chloride)", "heat_of_reaction_kj_per_mol": -117.4}